## Calculated geometry (gas phase, Å, at the energy minimum)

22
C8H11NO2
C 0.768 -1.271 0.936
C 0.539 -1.916 3.307
H -2.272 4.071 -3.721
C -0.878 2.651 -3.037
H -0.035 3.325 -3.105
H -0.311 -3.253 4.695
C -2.098 3.066 -3.367
H 0.084 -1.983 0.479
H 0.019 0.723 -3.290
H 2.170 -0.822 2.441
O 0.144 0.014 -0.723
H 2.100 -2.533 1.997
C 0.216 1.265 -1.275
C 1.499 -1.642 2.186
C -0.583 1.266 -2.556
O 0.828 2.182 -0.821
H -2.955 2.410 -3.291
H -1.497 0.691 -2.413
C 0.397 -3.103 3.893
H -0.072 -1.080 3.629
H 0.995 -3.953 3.591
N 0.941 -0.110 0.445

Structure: C=CC/C=N/OC(=O)CC=C

22
C8H10N2O2
H -2.067 -1.636 2.085
C -2.596 -3.606 1.614
C 2.121 0.807 -0.368
H -2.194 -1.108 -0.404
N 0.191 -0.493 -0.275
C -1.659 -1.991 -0.054
O 3.311 0.931 -0.319
H -2.669 -4.381 0.863
H 2.521 3.446 0.125
C -2.131 -2.395 1.314
N 0.269 5.229 -1.169
C 1.014 4.363 -0.993
H 2.625 3.180 -1.599
H 0.561 1.721 -1.495
H -1.841 -2.806 -0.757
H 0.521 -2.462 0.201
C 1.156 1.938 -0.610
O 1.607 -0.442 -0.185
H 0.449 1.992 0.216
C -0.197 -1.682 -0.038
H -2.921 -3.850 2.614
C 1.929 3.245 -0.766

Structure: C=CC/C=N/OC(=O)CCC#N

25
C9H13NO2
O 0.306 -0.866 -0.504
H 1.152 -3.029 0.149
C 0.246 0.236 -1.322
N 0.319 -0.554 0.877
H -0.683 2.571 -2.344
C 0.241 1.592 -0.674
H 0.415 -1.452 2.627
C -0.849 -3.552 0.675
H -2.405 -4.934 0.986
H 1.048 2.587 -2.394
O 0.205 0.027 -2.500
H -0.919 -5.133 2.068
H 0.230 5.429 0.472
C -1.422 -4.592 1.277
C 0.201 2.695 -1.714
H 0.183 4.881 -1.866
H 0.966 -3.664 1.792
C 0.515 -3.029 1.032
H 1.122 1.672 -0.037
C 0.230 4.395 0.157
C 0.424 -1.627 1.559
H -1.367 -3.023 -0.115
C 0.204 4.078 -1.137
H -0.611 1.645 0.004
H 0.252 3.646 0.935

Structure: C=CC/C=N\OC(=O)CCC=C

31
C13H15NO2
H 3.042 2.152 -0.377
H -0.548 1.103 1.033
C 1.870 -1.024 -0.660
H -3.377 3.025 -1.785
N -1.451 -0.615 1.716
H -3.198 0.761 -0.911
H -3.037 3.714 -0.104
C 1.572 -2.608 1.277
C 2.130 -2.415 -0.145
C -3.070 1.613 -0.253
C -2.780 1.295 1.187
O -0.760 -2.972 0.798
C -1.466 0.593 1.315
C 2.687 0.040 -0.279
H 2.089 -1.955 1.977
H -2.751 2.220 1.765
C 0.756 -0.761 -1.457
C 0.100 -2.285 1.268
H 0.108 -1.578 -1.749
H 3.201 -2.618 -0.127
C 2.396 1.339 -0.679
H 1.692 -3.644 1.588
H -0.410 0.727 -2.471
C 1.278 1.592 -1.468
O -0.085 -1.041 1.781
H 1.663 -3.147 -0.804
C -3.163 2.848 -0.741
H 3.556 -0.150 0.339
H 1.049 2.602 -1.779
H -3.553 0.649 1.601
C 0.460 0.538 -1.858

Structure: C=CC/C=N/OC(=O)CCc1ccccc1